## Calculated conformers of N[C@@H]1CCC[C@@H]2c3ccccc3SC[C@@H]12 (gas phase, atoms numbered as in the SMILES, hydrogens last, machine-learned potential, ±0.004 eV)

{"conformer": "1", "shape": "H16-N1-C2-C3 -59°; N1 on C2 equatorial; C7 on C6 equatorial; C14 on C15 equatorial", "delta_e_ev": 0.000}
{"conformer": "2", "shape": "H16-N1-C2-C3 -162°; N1 on C2 equatorial; C7 on C6 equatorial; C14 on C15 equatorial", "delta_e_ev": 0.026}
{"conformer": "3", "shape": "H16-N1-C2-C3 67°; N1 on C2 equatorial; C7 on C6 equatorial; C14 on C15 equatorial", "delta_e_ev": 0.035}
{"conformer": "4", "shape": "H16-N1-C2-C3 -61°", "delta_e_ev": 0.195}
{"conformer": "5", "shape": "H16-N1-C2-C3 60°", "delta_e_ev": 0.249}